Tautomeric equilibria (calculated, isolated molecules, 298.15 K, ±1.7 kJ/mol):

| tautomer A | tautomer B | ΔH (A to B) (kJ/mol) | ΔG (A to B) (kJ/mol) |
| --- | --- | --- | --- |
| C=CC=CC=CO | C=CC=CCC=O | -11 | -14 |
| C=CC=CC=CO | CC=CC=CC=O | -40 | -41 |
| C=CC=CC=COC(C)=O | C=CC=CC=COC(=C)O | 108 | 110 |
| C=CC=CC=CS | C=CC=CCC=S | 28 | 27 |
| C=CC=CC=CS | CC=CC=CC=S | -11 | -11 |
| C=CC=CO | C=CCC=O | -14 | -17 |
| C=CCC=CC=CC=O | C=CC=CC=CC=CO | 7 | 9 |
| C=CCC=CC=CC=O | C=CC=CC=CCC=O | -4 | -4 |
| CC#CC=CC=CN | CC#CC=CCC=N | 19 | 18 |
| CC(=O)C=CC=CC=O | C=C(O)C=CC=CC=O | 43 | 45 |
| CC(=O)C=CC=CCC(C)=O | C=C(O)C=CCC=CC(=C)O | 99 | 107 |
| CC(=O)C=CC=CCC(C)=O | CC(=O)C=CCC=CC(C)=O | 14 | 17 |
| CC(=O)C=CC=CCC(C)=O | C=C(O)CC=CC=CC(C)=O | 48 | 51 |
| CC(=O)C=CC=CCC(C)=O | C=C(O)C=CCC=CC(C)=O | 56 | 59 |